Reaction energies (computed, gas phase, 298.15 K, ±2 to 5 kJ/mol):

| reaction | type | reaction enthalpy (kJ/mol) |
| --- | --- | --- |
| C=CN1CCN(CC)CC1 + chlorine (ClCl) → C=CN1CCN(CCCl)CC1 + hydrogen chloride (Cl) | chlorination of a saturated carbon | -116.7 |
| C=CC1CC(C(N)=O)CCC1N(C)C + hydrogen bromide (Br) → CC(Br)C1CC(C(N)=O)CCC1N(C)C | addition of hydrogen bromide to the C=C bond | -75.8 |
| O=P(O)(O)OCC(O)Oc1ccccc1 + nitric acid (O[N+](=O)[O-]) → O=[N+]([O-])c1ccccc1OC(O)COP(=O)(O)O + water (O) | nitration of the aromatic ring with nitric acid | -112.9 |
| CCC(N)CC=O + methane (C) → formaldehyde (C=O) + CCC(N)CC | exchange of groups with methane | 51.0 |
| C=Cc1nnno1 + water (O) → CC(O)c1nnno1 | addition of water to the C=C bond | -40.1 |
| C=Cc1ccc(P(C)C)c(Nc2cc(OCC)ccc2N)c1 + methane (C) → C=Cc1ccc(P(C)C)c(Nc2cc(OC)ccc2N)c1 + ethane (CC) | exchange of groups with methane | 24.0 |
| C=CCC(C)CSC + chlorine (ClCl) → C=CCC(CCl)CSC + hydrogen chloride (Cl) | chlorination of a saturated carbon | -122.1 |
| CC(C)(C)COC(=O)C(N)S(C)(=O)=O + chlorine (ClCl) → CC(C)(C)C(Cl)OC(=O)C(N)S(C)(=O)=O + hydrogen chloride (Cl) | chlorination of a saturated carbon | -122.7 |
| CN(C)CNC(=O)C(N)C(F)(F)F + chlorine (ClCl) → CN(CCl)CNC(=O)C(N)C(F)(F)F + hydrogen chloride (Cl) | chlorination of a saturated carbon | -146.1 |
| CC(=O)Oc1ccc(Br)[nH]1 + chlorine (ClCl) → O=C(CCl)Oc1ccc(Br)[nH]1 + hydrogen chloride (Cl) | chlorination of a saturated carbon | -92.4 |
| O=[N+]([O-])c1coc(Br)n1 + nitric acid (O[N+](=O)[O-]) → O=[N+]([O-])c1nc(Br)oc1[N+](=O)[O-] + water (O) | nitration of the aromatic ring with nitric acid | -51.2 |
| Cc1c(C(C)C)cccc1C(F)(F)F + chlorine (ClCl) → Cc1c(C(F)(F)F)cccc1C(C)(C)Cl + hydrogen chloride (Cl) | chlorination of a saturated carbon | -114.5 |